# Conformers (calculated, isolated molecules, atoms numbered as in the SMILES, hydrogens last, from a machine-learned potential, ±0.4 kJ/mol)

## C=C(CCO)CO/C=C/N(C)C

{"conformer": "1", "shape": "C1-C2-C3-C4 104°; C2-C3-C4-O5 -59°; C3-C4-O5-H19 71°; C1-C2-C6-O7 -112°; C2-C6-O7-C8 66°", "energy_above_the_lowest_kj_per_mol": 0.00}
{"conformer": "2", "shape": "C1-C2-C3-C4 107°; C2-C3-C4-O5 74°; C3-C4-O5-H19 -62°; C1-C2-C6-O7 -106°; C2-C6-O7-C8 180°", "energy_above_the_lowest_kj_per_mol": 3.22}
{"conformer": "3", "shape": "C1-C2-C3-C4 -109°; C2-C3-C4-O5 -74°; C3-C4-O5-H19 64°; C1-C2-C6-O7 107°; C2-C6-O7-C8 177°", "energy_above_the_lowest_kj_per_mol": 3.95}
{"conformer": "4", "shape": "C1-C2-C3-C4 134°; C2-C3-C4-O5 85°; C3-C4-O5-H19 -39°; C1-C2-C6-O7 135°; C2-C6-O7-C8 -63°", "energy_above_the_lowest_kj_per_mol": 4.69}
{"conformer": "5", "shape": "C1-C2-C3-C4 127°; C2-C3-C4-O5 79°; C3-C4-O5-H19 -18°; C1-C2-C6-O7 134°; C2-C6-O7-C8 -180°", "energy_above_the_lowest_kj_per_mol": 8.28}

## C=C(CCO)CO/C=C/OC

{"conformer": "1", "shape": "C1-C2-C3-C4 101°; C2-C3-C4-O5 -58°; C3-C4-O5-H18 69°; C1-C2-C6-O7 -132°; C2-C6-O7-C8 72°", "energy_above_the_lowest_kj_per_mol": 0.00}
{"conformer": "2", "shape": "C1-C2-C3-C4 -128°; C2-C3-C4-O5 57°; C3-C4-O5-H18 -72°; C1-C2-C6-O7 102°; C2-C6-O7-C8 177°", "energy_above_the_lowest_kj_per_mol": 1.36}
{"conformer": "3", "shape": "C1-C2-C3-C4 -132°; C2-C3-C4-O5 -83°; C3-C4-O5-H18 30°; C1-C2-C6-O7 -134°; C2-C6-O7-C8 66°", "energy_above_the_lowest_kj_per_mol": 1.75}
{"conformer": "4", "shape": "C1-C2-C3-C4 -108°; C2-C3-C4-O5 -75°; C3-C4-O5-H18 64°; C1-C2-C6-O7 107°; C2-C6-O7-C8 -179°", "energy_above_the_lowest_kj_per_mol": 2.78}

## C=C(CCO)CO/C=C\[SiH3]

{"conformer": "1", "shape": "C1-C2-C3-C4 95°; C2-C3-C4-O5 -63°; C3-C4-O5-H17 52°; C1-C2-C6-O7 -1°; C2-C6-O7-C8 81°", "energy_above_the_lowest_kj_per_mol": 0.00}
{"conformer": "2", "shape": "C1-C2-C3-C4 116°; C2-C3-C4-O5 63°; C3-C4-O5-H17 54°; C1-C2-C6-O7 135°; C2-C6-O7-C8 175°", "energy_above_the_lowest_kj_per_mol": 0.41}
{"conformer": "3", "shape": "C1-C2-C3-C4 116°; C2-C3-C4-O5 74°; C3-C4-O5-H17 -76°; C1-C2-C6-O7 -103°; C2-C6-O7-C8 179°", "energy_above_the_lowest_kj_per_mol": 0.81}
{"conformer": "4", "shape": "C1-C2-C3-C4 -15°; C2-C3-C4-O5 -66°; C3-C4-O5-H17 53°; C1-C2-C6-O7 -128°; C2-C6-O7-C8 69°", "energy_above_the_lowest_kj_per_mol": 2.04}
{"conformer": "5", "shape": "C1-C2-C3-C4 107°; C2-C3-C4-O5 -62°; C3-C4-O5-H17 44°; C1-C2-C6-O7 130°; C2-C6-O7-C8 172°", "energy_above_the_lowest_kj_per_mol": 2.40}

## C=C(CCO)CO/C=C/c1ccc(C)cc1

{"conformer": "1", "shape": "C1-C2-C3-C4 130°; C2-C3-C4-O5 -53°; C3-C4-O5-H23 -54°; C1-C2-C6-O7 130°; C2-C6-O7-C8 176°", "energy_above_the_lowest_kj_per_mol": 0.00}
{"conformer": "2", "shape": "C1-C2-C3-C4 115°; C2-C3-C4-O5 62°; C3-C4-O5-H23 43°; C1-C2-C6-O7 135°; C2-C6-O7-C8 179°", "energy_above_the_lowest_kj_per_mol": 0.77}
{"conformer": "3", "shape": "C1-C2-C3-C4 -22°; C2-C3-C4-O5 -62°; C3-C4-O5-H23 57°; C1-C2-C6-O7 5°; C2-C6-O7-C8 83°", "energy_above_the_lowest_kj_per_mol": 2.22}
{"conformer": "4", "shape": "C1-C2-C3-C4 95°; C2-C3-C4-O5 63°; C3-C4-O5-H23 179°; C1-C2-C6-O7 124°; C2-C6-O7-C8 178°", "energy_above_the_lowest_kj_per_mol": 3.57}
{"conformer": "5", "shape": "C1-C2-C3-C4 118°; C2-C3-C4-O5 72°; C3-C4-O5-H23 71°; C1-C2-C6-O7 7°; C2-C6-O7-C8 -176°", "energy_above_the_lowest_kj_per_mol": 4.44}

## C=C(CCO)CO/C=C\c1ccc(C)cc1

{"conformer": "1", "shape": "C1-C2-C3-C4 72°; C2-C3-C4-O5 171°; C3-C4-O5-H23 -83°; C1-C2-C6-O7 -132°; C2-C6-O7-C8 80°", "energy_above_the_lowest_kj_per_mol": 0.00}
{"conformer": "2", "shape": "C1-C2-C3-C4 110°; C2-C3-C4-O5 -63°; C3-C4-O5-H23 45°; C1-C2-C6-O7 136°; C2-C6-O7-C8 -68°", "energy_above_the_lowest_kj_per_mol": 1.09}
{"conformer": "3", "shape": "C1-C2-C3-C4 128°; C2-C3-C4-O5 -60°; C3-C4-O5-H23 78°; C1-C2-C6-O7 -99°; C2-C6-O7-C8 -164°", "energy_above_the_lowest_kj_per_mol": 2.44}
{"conformer": "4", "shape": "C1-C2-C3-C4 96°; C2-C3-C4-O5 -63°; C3-C4-O5-H23 50°; C1-C2-C6-O7 0°; C2-C6-O7-C8 82°", "energy_above_the_lowest_kj_per_mol": 3.26}

## C=C(CCO)CO/C=C/c1ccc(F)cc1

{"conformer": "1", "shape": "C1-C2-C3-C4 111°; C2-C3-C4-O5 74°; C3-C4-O5-H23 -67°; C1-C2-C6-O7 -105°; C2-C6-O7-C8 176°", "energy_above_the_lowest_kj_per_mol": 0.00}
{"conformer": "2", "shape": "C1-C2-C3-C4 93°; C2-C3-C4-O5 -61°; C3-C4-O5-H23 61°; C1-C2-C6-O7 -120°; C2-C6-O7-C8 -178°", "energy_above_the_lowest_kj_per_mol": 0.89}
{"conformer": "3", "shape": "C1-C2-C3-C4 112°; C2-C3-C4-O5 58°; C3-C4-O5-H23 38°; C1-C2-C6-O7 148°; C2-C6-O7-C8 -74°", "energy_above_the_lowest_kj_per_mol": 1.19}
{"conformer": "4", "shape": "C1-C2-C3-C4 16°; C2-C3-C4-O5 65°; C3-C4-O5-H23 -53°; C1-C2-C6-O7 125°; C2-C6-O7-C8 180°", "energy_above_the_lowest_kj_per_mol": 4.06}
{"conformer": "5", "shape": "C1-C2-C3-C4 -23°; C2-C3-C4-O5 -62°; C3-C4-O5-H23 58°; C1-C2-C6-O7 6°; C2-C6-O7-C8 82°", "energy_above_the_lowest_kj_per_mol": 5.00}